# Vibrations (computed, isolated molecules, harmonic)

## COc1ccc(/C=C/C=C\C=C\N(C)C)cc1, C15H19NO

Vibrational wavenumbers, cm⁻¹: 16, 31, 38, 56, 97, 103, 132, 147, 180, 186, 202, 228, 236, 264, 266, 274, 333, 357, 384, 395, 423, 457, 474, 496, 543, 554, 584, 647, 671, 727, 777, 781, 819, 832, 837, 863, 872, 885, 938, 948, 972, 977, 1000, 1028, 1055, 1084, 1086, 1118, 1128, 1129, 1170, 1175, 1183, 1196, 1214, 1228, 1241, 1267, 1279, 1302, 1321, 1338, 1348, 1350, 1354, 1388, 1446, 1449, 1464, 1475, 1479, 1493, 1498, 1506, 1516, 1518, 1528, 1552, 1617, 1632, 1659, 1670, 1686, 2976, 2984, 3021, 3086, 3087, 3088, 3132, 3135, 3135, 3141, 3156, 3157, 3162, 3168, 3174, 3188, 3199, 3206, 3219
Zero-point energy: 805 kJ/mol
Entropy at 298.15 K (vibrations below 60 cm^-1 counted as 60): 565.8 J/(mol K)
Rotational constants (GHz): 1.181, 0.125, 0.113

## C=C[C@@H](CN)C[C@@H](C=C)OC(C)=O, C10H17NO2

Vibrational wavenumbers, cm⁻¹: 28, 44, 48, 67, 73, 87, 113, 126, 154, 190, 234, 248, 275, 312, 327, 332, 395, 438, 457, 542, 588, 611, 653, 677, 705, 807, 842, 886, 913, 932, 939, 947, 980, 1013, 1023, 1028, 1037, 1050, 1072, 1087, 1104, 1123, 1134, 1157, 1190, 1251, 1285, 1291, 1318, 1322, 1347, 1355, 1376, 1384, 1399, 1403, 1416, 1457, 1464, 1481, 1487, 1488, 1500, 1669, 1690, 1696, 1795, 3024, 3031, 3037, 3066, 3071, 3081, 3090, 3128, 3141, 3141, 3159, 3172, 3182, 3233, 3255, 3498, 3582
Zero-point energy: 680 kJ/mol
Entropy at 298.15 K (vibrations below 60 cm^-1 counted as 60): 528.3 J/(mol K)
Rotational constants (GHz): 1.142, 0.419, 0.378

## C=C(C)[C@H]1CC[C@@H](C(=O)OC)CC1, C11H18O2

Vibrational wavenumbers, cm⁻¹: 21, 27, 54, 124, 149, 162, 177, 186, 194, 256, 280, 343, 353, 364, 408, 476, 496, 510, 538, 575, 628, 731, 774, 802, 819, 857, 880, 911, 924, 933, 951, 983, 1014, 1035, 1064, 1066, 1068, 1090, 1108, 1128, 1181, 1185, 1208, 1215, 1233, 1244, 1297, 1316, 1324, 1331, 1338, 1370, 1378, 1380, 1395, 1406, 1420, 1456, 1478, 1483, 1490, 1496, 1496, 1498, 1503, 1508, 1509, 1697, 1786, 3003, 3021, 3030, 3035, 3036, 3045, 3046, 3064, 3076, 3092, 3099, 3103, 3108, 3126, 3137, 3146, 3178, 3225
Zero-point energy: 722 kJ/mol
Entropy at 298.15 K (vibrations below 60 cm^-1 counted as 60): 483.0 J/(mol K)
Rotational constants (GHz): 1.449, 0.460, 0.436